Reaction thermochemistry (calculated, gas phase, 298.15 K, from a machine-learned potential, ±0.8 kcal/mol)

reaction: type; ΔH (kcal/mol); ΔG (kcal/mol)
FC(F)(F)c1cccc(CCCl)c1 = C=Cc1cccc(C(F)(F)F)c1 + Cl: loss of hydrogen chloride; 12.7; 2.1
FC(F)(F)c1cccc(CCCl)c1 + ClCl = FC(F)(F)c1cccc(C(Cl)CCl)c1 + Cl: chlorination of a saturated carbon; -28.3; -27.2